## Computed electron affinities of radicals (gas phase, 298.15 K, ±0.5 kcal/mol)

radical                        anion                           electron affinity (kcal/mol)
CC([O])(C#N)c1cccs1            CC([O-])(C#N)c1cccs1            73.9
C=C(C)[C]1C(=O)NC1c1ccc(F)cc1  C=C(C)[C-]1C(=O)NC1c1ccc(F)cc1  46.6
C=C(C)C1C(=O)[N]C1c1ccc(F)cc1  C=C(C)C1C(=O)[N-]C1c1ccc(F)cc1  74.8
CC([CH]C#N)CBr                 CC([CH-]C#N)CBr                 45.6
C1=N[N]C2=C1CSCC2              c1n[n-]c2c1CSCC2                68.5
[CH2]C(=O)NCNS(=O)(=O)CC(N)=O  [CH2-]C(=O)NCNS(=O)(=O)CC(N)=O  51.6
CC(=O)[N]CNS(=O)(=O)CC(N)=O    CC(=O)[N-]CNS(=O)(=O)CC(N)=O    90.0
CC(=O)NC[N]S(=O)(=O)CC(N)=O    CC(=O)NC[N-]S(=O)(=O)CC(N)=O    91.7
CC(=O)NCNS(=O)(=O)[CH]C(N)=O   CC(=O)NCNS(=O)(=O)[CH-]C(N)=O   72.8
CC(=O)NCNS(=O)(=O)CC([NH])=O   CC(=O)NCNS(=O)(=O)CC([NH-])=O   90.3
[NH]C1CCN(CO)CC1               [NH-]C1CCN(CO)CC1               23.6
NC1CCN(C[O])CC1                NC1CCN(C[O-])CC1                48.9
[C]#CC(NC(N)=O)C(=O)O          [C-]#CC(NC(N)=O)C(=O)O          97.1
C#C[C](NC(N)=O)C(=O)O          C#C[C-](NC(N)=O)C(=O)O          52.2
C#CC([N]C(N)=O)C(=O)O          C#CC([N-]C(N)=O)C(=O)O          83.9
C#CC(NC([NH])=O)C(=O)O         C#CC(NC([NH-])=O)C(=O)O         87.1
[NH]C=CC=CC=O                  [NH-]C=CC=CC=O                  57.0